**Calculated electron affinities of radicals (isolated molecules, 298.15 K, from a machine-learned potential, ±2 kJ/mol)**

| radical | anion | electron affinity (kJ/mol) |
| --- | --- | --- |
| CC([S])CCC(C)(C)C | CC([S-])CCC(C)(C)C | 208.6 |